Effects of one substituent (computed, gas phase, 298.15 K, machine-learned potential, ±0.5 kcal/mol)

**Bond dissociation enthalpy**

substituent: molecule; product; bond dissociation enthalpy (kcal/mol)
4-methylphenyl: Cc1ccc(CC(F)[SiH3])cc1; [CH2]c1ccc(C)cc1 + F[CH][SiH3]; 73.6
dimethylamino: CN(C)CC(F)[SiH3]; [CH2]N(C)C + F[CH][SiH3]; 78.2
dimethylphosphino: CP(C)CC(F)[SiH3]; [CH2]P(C)C + F[CH][SiH3]; 80.4
cyclopropyl: FC([SiH3])CC1CC1; F[CH][SiH3] + [CH2]C1CC1; 82.9
tert-butyl: CC(C)(C)CC(F)[SiH3]; [CH2]C(C)(C)C + F[CH][SiH3]; 84.8
H: CC(F)[SiH3]; [CH3] + F[CH][SiH3]; 86.0

**Deprotonation enthalpy**

substituent: molecule; product; deprotonation enthalpy (kcal/mol)
4-pyridyl: O=C(Cc1ccco1)SCc1ccncc1; O=C([CH-]c1ccco1)SCc1ccncc1; 337.0
phenyl: O=C(Cc1ccco1)SCc1ccccc1; O=C([CH-]c1ccco1)SCc1ccccc1; 340.7
2-oxopropyl: CC(=O)CCSC(=O)Cc1ccco1; CC(=O)CCSC(=O)[CH-]c1ccco1; 341.2
oxiranyl: O=C(Cc1ccco1)SCC1CO1; O=C([CH-]c1ccco1)SCC1CO1; 341.2
cyclopropyl: O=C(Cc1ccco1)SCC1CC1; O=C([CH-]c1ccco1)SCC1CC1; 343.5
H: CSC(=O)Cc1ccco1; CSC(=O)[CH-]c1ccco1; 345.4

**Proton affinity**

substituent: molecule; product; proton affinity (kcal/mol)
nitro: N#CCSC[N+](=O)[O-]; N#CC[SH+]C[N+](=O)[O-]; 170.2
trifluoromethyl: N#CCSCC(F)(F)F; N#CC[SH+]CC(F)(F)F; 173.6
fluoro: N#CCSCF; N#CC[SH+]CF; 174.2
methylsulfonyl: CS(=O)(=O)CSCC#N; CS(=O)(=O)C[SH+]CC#N; 180.4
ethynyl: C#CCSCC#N; C#CC[SH+]CC#N; 183.1
mercapto: N#CCSCS; N#CC[SH+]CS; 183.1
carboxy: N#CCSCC(=O)O; N#CC[SH+]CC(=O)O; 184.7
vinyl: C=CCSCC#N; C=CC[SH+]CC#N; 186.5
acetyl: CC(=O)CSCC#N; CC(=O)C[SH+]CC#N; 188.4
ethyl: CCCSCC#N; CCC[SH+]CC#N; 189.2
hydroxymethyl: N#CCSCCO; N#CC[SH+]CCO; 190.9
phenyl: N#CCSCc1ccccc1; N#CC[SH+]Cc1ccccc1; 191.0